## Geometry, calculated (gas phase, Å, at the energy minimum)

31
C15H15F
C 0.60 -2.80 1.87
H -1.67 1.10 0.65
H -0.01 2.92 -4.71
C 0.03 1.85 -2.84
H -1.49 -3.36 1.99
H 1.53 -3.27 1.54
C 1.08 -0.17 -0.85
H 1.57 -1.73 3.50
H -0.37 -4.69 2.26
C -0.56 3.13 -0.90
C -0.65 -0.68 1.25
F -0.73 5.24 -3.82
C -0.17 1.91 -1.46
H -0.16 -1.99 3.74
C 0.03 0.72 -0.61
C -0.83 0.44 0.46
C -0.54 -3.79 1.67
H -1.05 5.20 -1.26
C -0.16 2.97 -3.65
C -0.54 4.15 -3.05
C 1.26 -1.29 -0.05
C 0.75 -2.44 3.35
H 1.77 0.03 -1.66
H -0.64 -4.08 0.63
C -0.75 4.26 -1.69
H -0.70 3.20 0.17
H 0.31 0.91 -3.29
H 2.08 -1.96 -0.25
H 0.96 -3.34 3.93
C 0.40 -1.57 1.01
H -1.34 -0.86 2.07

Structure: CC(C)c1ccc(-c2ccc(F)cc2)cc1

16
C6H5ClN2O2
O -0.29 1.12 0.53
N 0.98 -0.75 0.78
C -0.08 3.29 -0.36
H -1.11 3.51 -0.10
C -1.13 -2.20 -0.11
H 0.12 -3.94 0.18
C 0.02 -2.87 0.24
H 0.54 3.59 0.49
C 0.08 1.83 -0.59
O 0.47 1.29 -1.59
Cl 2.55 -2.79 1.17
H 0.21 3.83 -1.25
N -1.25 -0.87 -0.03
C 1.06 -2.07 0.70
H -2.00 -2.74 -0.47
C -0.18 -0.24 0.40

Structure: CC(=O)Oc1nccc(Cl)n1

31
C11H15NO3S
C -0.67 -0.45 2.60
H 3.76 -2.90 -3.21
C -2.05 -0.69 -1.35
H -2.94 -1.23 -1.64
H -1.68 -0.68 2.93
C -1.10 2.45 0.56
H 2.38 -0.36 -1.30
H 1.13 1.21 -0.32
C -1.51 2.18 2.00
H 3.87 -2.80 -1.45
C 0.23 0.68 -0.63
S -0.32 1.25 2.95
C -0.81 -1.22 -1.70
H -0.54 -0.65 1.54
H -1.85 3.12 0.13
N 1.64 -0.96 -1.63
C -1.01 1.20 -0.28
C 2.04 -2.10 -2.28
H -0.15 2.97 0.56
O -0.62 1.47 4.34
O 1.26 -2.92 -2.73
C 0.34 -0.52 -1.33
H -0.73 -2.14 -2.24
C -2.16 0.50 -0.65
H -2.46 1.66 2.08
C 3.53 -2.28 -2.35
H 0.06 -1.01 3.19
H -3.14 0.90 -0.40
H -1.59 3.11 2.57
H 4.06 -1.33 -2.42
O 0.99 1.55 2.45

Structure: CC(=O)Nc1cccc(CCS(C)(=O)=O)c1

27
C9H14O3S
C 2.96 1.04 -0.35
H 0.90 0.71 -2.85
O 1.88 -1.93 -3.05
C -2.99 1.24 1.55
C 0.11 -0.03 -2.71
H 1.92 -2.01 -0.15
H 3.85 1.62 -0.57
C -1.55 0.81 1.57
C -0.20 -1.17 0.92
O 0.70 -0.38 0.23
H -3.25 2.12 0.99
O -0.23 -2.44 -1.83
C -1.23 -0.62 1.56
H -0.62 0.31 -1.99
H -3.73 0.45 1.53
H -1.88 -1.29 2.10
H 3.56 -0.63 -1.49
H -0.00 -2.23 0.90
C 1.62 -1.05 -0.58
H -0.85 1.45 1.04
H -0.36 -0.27 -3.66
C 2.81 -0.19 -0.84
C -2.19 1.41 2.80
H 2.21 1.48 0.30
S 0.83 -1.53 -2.15
H -2.38 0.74 3.63
H -1.89 2.41 3.09

Structure: C=C[C@@H](O/C=C\C1CC1)S(C)(=O)=O

30
C11H16N2O
C 0.64 0.58 2.67
H -2.28 -1.24 -3.42
C -0.10 -2.93 -3.33
C -0.45 -1.78 -2.39
H -0.27 3.60 3.89
H -1.04 3.86 1.57
H 1.36 -0.66 -2.72
C -0.13 2.80 3.18
H 1.03 0.52 5.21
C 0.24 0.74 1.35
N 0.59 -0.10 -0.89
H -1.62 0.05 -2.41
O 0.56 -1.56 0.83
C 0.47 -0.42 0.43
H 0.46 2.03 5.58
C 0.47 1.61 3.60
H -0.99 -3.43 -3.70
C -0.37 1.93 0.94
C 0.83 -1.13 -1.89
C -1.36 -0.77 -3.08
C -0.55 2.95 1.87
H -0.74 2.05 -0.07
H -0.97 -2.19 -1.52
H 0.45 -2.56 -4.20
N 0.94 1.47 4.90
H 0.62 0.86 -1.15
H 1.47 -1.88 -1.44
H -0.86 -0.35 -3.96
H 1.09 -0.36 2.96
H 0.52 -3.67 -2.83

Structure: CC(C)CNC(=O)c1cccc(N)c1

24
C5H12N2O4S
H 1.27 3.34 -0.14
O 1.88 1.47 -0.75
N -0.14 1.96 0.40
H 1.17 -0.11 0.42
H 1.45 2.62 -2.42
O -0.54 -3.89 0.71
H 0.89 -2.01 1.96
O 0.44 -2.29 -0.93
S -0.45 -2.57 0.17
N 0.41 -0.17 1.08
H -0.77 -1.43 2.23
C -0.56 0.80 0.99
O -1.70 0.64 1.40
H -0.84 2.68 0.37
C 1.24 2.30 0.19
H -2.04 -0.99 -0.58
H 0.30 1.30 -2.09
H 1.93 0.93 -2.69
C 0.04 -1.48 1.51
H 1.83 2.18 1.10
C 1.35 1.59 -2.06
H -2.35 -2.67 -1.13
C -2.07 -2.03 -0.29
H -2.74 -2.18 0.55

Structure: COCNC(=O)NCS(C)(=O)=O